Conformers of C[Si](C)(C)/C(=C(\Cl)S(N)(=O)=O)c1nnno1, computed (gas phase, atoms numbered as in the SMILES, hydrogens last, from a machine-learned potential, ±0.1 kcal/mol)

conformer: shape | relative energy (kcal/mol)
1: C1-Si2-C5-C6 178°; C5-C6-S8-N9 77°; C6-S8-N9-H26 -61°; Si2-C5-C12-N13 108°; hydrogen bond N9-H···N13 2.22 Å | 0.00
2: C1-Si2-C5-C6 177°; C5-C6-S8-N9 82°; C6-S8-N9-H26 140°; Si2-C5-C12-N13 107° | 1.13
3: C1-Si2-C5-C6 -62°; C5-C6-S8-N9 -121°; C6-S8-N9-H26 70°; Si2-C5-C12-N13 81° | 2.40
4: C1-Si2-C5-C6 61°; C5-C6-S8-N9 119°; C6-S8-N9-H26 113°; Si2-C5-C12-N13 -80° | 2.52